Computed enthalpies of isomers (gas phase, 298.15 K, machine-learned potential, ±1.6 kJ/mol):

**C8H9N3**

isomer: ΔH relative to the lowest isomer listed (kJ/mol)
[N-]=[N+]=Cc1ccc(CN)cc1: 220.5
CN(C)c1cncc(C#N)c1: 145.7
NCc1ccc2nc[nH]c2c1: 41.8
NCc1nc2ccccc2[nH]1: 20.6
Cc1nc2ccc(N)cc2[nH]1: 0.0

**C16H13NO**

N#CCc1cccc(/C=C/Oc2ccccc2)c1: 4.1
N#CCc1cccc(/C=C\Oc2ccccc2)c1: 0.0